Isomers (computed, isolated molecules, 298.15 K)

C8H10BNO4 (±0.6 kcal/mol):

{"isomer": "O=C(Cc1ccncc1)OCB(O)O", "enthalpy_above_the_lowest_of_these_kcal_per_mol": 5.4}
{"isomer": "O/N=C(\\COc1ccccc1)B(O)O", "enthalpy_above_the_lowest_of_these_kcal_per_mol": 50.1}
{"isomer": "O=[N+]([O-])c1ccc(CCB(O)O)cc1", "enthalpy_above_the_lowest_of_these_kcal_per_mol": 64.4}
{"isomer": "O/N=C(\\CB(O)O)Oc1ccccc1", "enthalpy_above_the_lowest_of_these_kcal_per_mol": 43.9}
{"isomer": "O=C(CB(O)O)OCc1ccncc1", "enthalpy_above_the_lowest_of_these_kcal_per_mol": 0.0}

C15H14FNO (±0.3 kcal/mol):

{"isomer": "Nc1ccc(/C=C\\OCc2ccc(F)cc2)cc1", "enthalpy_above_the_lowest_of_these_kcal_per_mol": 0.0}
{"isomer": "Nc1ccc(/C=C/OCc2ccc(F)cc2)cc1", "enthalpy_above_the_lowest_of_these_kcal_per_mol": 0.5}

C16H22N2O (±0.3 kcal/mol):

{"isomer": "Cc1ccc(N)c(CC(=O)[C@H]2NC[C@@H]3CCC[C@H]32)c1", "enthalpy_above_the_lowest_of_these_kcal_per_mol": 9.7}
{"isomer": "Cc1ccc(N)c(CC(=O)[C@H]2NC[C@H]3CCC[C@H]32)c1", "enthalpy_above_the_lowest_of_these_kcal_per_mol": 0.0}
{"isomer": "Cc1ccc(N)c(CC(=O)[C@H]2NC[C@H]3CCC[C@@H]32)c1", "enthalpy_above_the_lowest_of_these_kcal_per_mol": 8.9}
{"isomer": "Cc1ccc(N)c(CC(=O)[C@H]2NC[C@@H]3CCC[C@@H]32)c1", "enthalpy_above_the_lowest_of_these_kcal_per_mol": 0.1}